**Bond strengths, calculated (isolated molecules, 298.15 K, ±0.5 kcal/mol)**

**CC#CC(=O)CC(=O)c1cccs1**

bond	radicals formed	bond dissociation enthalpy (kcal/mol)
C-C	CC#C[C]=O + [CH2]C(=O)c1cccs1	76.5
C-C	[CH2]C(=O)C#CC + O=[C]c1cccs1	77.4
C-H	[CH2]C#CC(=O)CC(=O)c1cccs1 + [H] (hydrogen atom)	90.4
C-H	CC#CC(=O)[CH]C(=O)c1cccs1 + [H] (hydrogen atom)	93.9
C-C	CC#CC(=O)C[C]=O + [c]1cccs1	105.8
C-H	CC#CC(=O)CC(=O)c1c[c]cs1 + [H] (hydrogen atom)	115.8
C-H	CC#CC(=O)CC(=O)c1[c]ccs1 + [H] (hydrogen atom)	116.2
C-C	[C]#CC + O=[C]CC(=O)c1cccs1	117.2
C-H	CC#CC(=O)CC(=O)c1cc[c]s1 + [H] (hydrogen atom)	117.3
C-C	[CH3] (methyl radical) + [C]#CC(=O)CC(=O)c1cccs1	127.5

**OCC=Cc1ccc(F)cc1**

bond	radicals formed	bond dissociation enthalpy (kcal/mol)
C-O	[OH] (hydroxyl radical) + [CH2]C=Cc1ccc(F)cc1	74.9
C-H	O[CH]C=Cc1ccc(F)cc1 + [H] (hydrogen atom)	76.3
C-C	[CH2]O + [CH]=Cc1ccc(F)cc1	97.7
C-H	OCC=[C]c1ccc(F)cc1 + [H] (hydrogen atom)	104.4
O-H	[O]CC=Cc1ccc(F)cc1 + [H] (hydrogen atom)	105.8
C-H	OC[C]=Cc1ccc(F)cc1 + [H] (hydrogen atom)	109.4
C-H	OCC=Cc1[c]cc(F)cc1 + [H] (hydrogen atom)	112.6
C-H	OCC=Cc1c[c]c(F)cc1 + [H] (hydrogen atom)	115.1
C-C	[CH]=CCO + Fc1cc[c]cc1	117.4
C-F	OCC=Cc1cc[c]cc1 + [F] (fluorine atom)	126.6

**COCC1OC1c1ccncc1**

bond	radicals formed	bond dissociation enthalpy (kcal/mol)
C-O	C[O] (methoxy radical) + [CH2]C1OC1c1ccncc1	81.8
C-O	[CH3] (methyl radical) + [O]CC1OC1c1ccncc1	83.8
C-C	[CH2]OC + [CH]1OC1c1ccncc1	92.0
C-H	CO[CH]C1OC1c1ccncc1 + [H] (hydrogen atom)	92.8
C-H	COCC1O[C]1c1ccncc1 + [H] (hydrogen atom)	96.0
C-H	[CH2]OCC1OC1c1ccncc1 + [H] (hydrogen atom)	96.7
C-H	COC[C]1OC1c1ccncc1 + [H] (hydrogen atom)	102.7
C-H	COCC1OC1c1c[c]ncc1 + [H] (hydrogen atom)	107.5
C-C	COCC1[CH]O1 + [c]1ccncc1	108.6
C-H	COCC1OC1c1[c]cncc1 + [H] (hydrogen atom)	114.2